# Calculated enthalpies of homolysis of CCOc1cnccc1[Si](C)(C)C (gas phase, 298.15 K, ±0.6 kcal/mol)

| bond | radicals formed | enthalpy of homolysis (kcal/mol) |
| --- | --- | --- |
| C-H | CCOc1cnc[c]c1[Si](C)(C)C + [H] (hydrogen atom) | 111.0 |
| C-H | CCOc1cn[c]cc1[Si](C)(C)C + [H] (hydrogen atom) | 107.7 |
| C-H | CCOc1[c]nccc1[Si](C)(C)C + [H] (hydrogen atom) | 104.9 |
| C-Si | CCOc1[c]ccnc1 + C[Si](C)C | 104.7 |
| C-H | [CH2]COc1cnccc1[Si](C)(C)C + [H] (hydrogen atom) | 102.9 |
| C-O | CC[O] + C[Si](C)(C)c1[c]cncc1 | 102.0 |
| C-H | [CH2][Si](C)(C)c1ccncc1OCC + [H] (hydrogen atom) | 101.4 |
| C-H | C[CH]Oc1cnccc1[Si](C)(C)C + [H] (hydrogen atom) | 96.3 |
| C-Si | CCOc1cnccc1[Si](C)C + [CH3] (methyl radical) | 92.1 |
| C-C | [CH3] (methyl radical) + [CH2]Oc1cnccc1[Si](C)(C)C | 89.3 |
| C-O | [CH2]C (ethyl radical) + C[Si](C)(C)c1ccncc1[O] | 67.0 |